Calculated positions (Å), relaxed molecules. Atoms in no particular order

Positions:
H1 -0.58 -1.84 1.93
H2 -0.50 3.30 -1.45
O3 -0.49 1.64 -0.33
O4 1.38 0.39 -0.19
F5 -0.95 -3.92 -1.14
C6 0.01 -1.46 1.10
H7 0.78 3.88 0.46
H8 1.05 -1.31 1.36
F9 -2.20 -2.44 -0.22
F10 -1.27 -3.94 0.99
O11 -0.59 -0.25 0.72
O12 0.01 -2.39 0.03
C13 0.28 2.64 -1.07
H14 0.78 2.13 -1.88
H15 1.96 2.78 0.04
N16 1.21 3.37 -0.30
C17 0.22 0.58 0.03
C18 -1.09 -3.15 -0.08

Bonds of each atom but hydrogen, with their lengths:
O3: C13 1.46, C17 1.33
O4: C17 1.20
F5: C18 1.32
C6: H1 1.09, H8 1.08, O11 1.40, O12 1.42
F9: C18 1.33
F10: C18 1.34
O11: C6 1.40, C17 1.35
O12: C6 1.42, C18 1.34
C13: H2 1.09, O3 1.46, H14 1.08, N16 1.41
N16: H7 1.01, C13 1.41, H15 1.01
C17: O3 1.33, O4 1.20, O11 1.35
C18: F5 1.32, F9 1.33, F10 1.34, O12 1.34

Double bond: O4=C17

SMILES: NCOC(=O)OCOC(F)(F)F

Atoms in the order of the SMILES: N16, C13, O3, C17, O4, O11, C6, O12, C18, F5, F10, F9

---

Positions:
H1 -0.15 0.42 -1.29
C2 0.36 0.06 -0.39
O3 -0.31 2.05 0.68
C4 -1.01 -2.06 -0.38
H5 1.40 2.27 -1.16
C6 0.83 1.27 0.39
H7 -0.08 -1.14 1.33
C8 -0.58 -0.83 0.41
H9 -1.52 -1.77 -1.30
H10 -1.46 -0.25 0.71
H11 -0.01 2.81 1.18
H12 1.34 0.97 1.30
H13 1.24 -0.50 -0.70
H14 -0.15 -2.66 -0.66
H15 -1.69 -2.68 0.20
O16 1.79 2.03 -0.32

Bonds of each atom but hydrogen, with their lengths:
C2: H1 1.10, C6 1.51, C8 1.52, H13 1.09
O3: C6 1.41, H11 0.96
C4: C8 1.52, H9 1.09, H14 1.09, H15 1.09
C6: C2 1.51, O3 1.41, H12 1.09, O16 1.42
C8: C2 1.52, C4 1.52, H7 1.09, H10 1.10
O16: H5 0.96, C6 1.42

SMILES: CCCC(O)O

Atoms in the order of the SMILES: C4, C8, C2, C6, O3, O16